**Reaction energies, computed (isolated molecules, 298.15 K, machine-learned potential, ±3 kJ/mol)**

reaction	type	heat of reaction (kJ/mol)	ΔG (kJ/mol)
C=CC(c1ccc(C)cc1)S(C)=O + C=CC=C -> Cc1ccc(C(C2CC=CCC2)S(C)=O)cc1	Diels-Alder reaction with 1,3-butadiene	-169.4	-106.0
C=CC(c1ccc(C)cc1)S(C)=O + ClCl -> C=CC(c1ccc(C)cc1Cl)S(C)=O + Cl	chlorination of the aromatic ring	-122.0	-118.7
C=CC(c1ccc(C)cc1)S(C)=O + O[N+](=O)[O-] -> C=CC(c1ccc(C)cc1[N+](=O)[O-])S(C)=O + O	nitration of the aromatic ring with nitric acid	-114.8	-108.2
C=CC(c1ccc(C)cc1)S(C)=O + ClCl -> C=CC(c1ccc(C)c(Cl)c1)S(C)=O + Cl	chlorination of the aromatic ring	-124.0	-119.0
C=CC(c1ccc(C)cc1)S(C)=O + Cl -> Cc1ccc(C(C(C)Cl)S(C)=O)cc1	addition of hydrogen chloride to the C=C bond	-71.3	-24.9
C=CC(c1ccc(C)cc1)S(C)=O + ClCl -> C=CC(Cl)(c1ccc(C)cc1)S(C)=O + Cl	chlorination of a saturated carbon	-111.6	-107.7
C=CC(c1ccc(C)cc1)S(C)=O + C -> C=C + Cc1ccc(C(C)S(C)=O)cc1	exchange of groups with methane	17.6	13.2
C=CC(c1ccc(C)cc1)S(C)=O + [H][H] -> CCC(c1ccc(C)cc1)S(C)=O	hydrogenation of the C=C bond	-131.4	-95.8